# Geometry and vibrations of C=CC(=C)CO/C=C\c1ccc(Cl)cc1, C13H13ClO (computed, isolated molecules, Å, at the energy minimum)

Harmonic vibrations (cm^-1): 14, 33, 41, 70, 108, 124, 153, 190, 248, 268, 308, 334, 346, 381, 416, 420, 444, 496, 544, 568, 632, 636, 643, 723, 766, 772, 781, 824, 839, 841, 854, 923, 930, 932, 958, 966, 988, 999, 1020, 1034, 1054, 1078, 1121, 1127, 1157, 1203, 1224, 1265, 1305, 1311, 1324, 1334, 1346, 1416, 1429, 1433, 1452, 1473, 1504, 1531, 1608, 1642, 1647, 1692, 1707, 3016, 3093, 3153, 3154, 3156, 3163, 3178, 3187, 3205, 3212, 3238, 3246, 3252
Zero-point energy: 6.088 eV
Entropy at 298.15 K (vibrations below 60 cm^-1 counted as 60): 506.2 J/(mol K)
Rotational constants (GHz): 1.488, 0.186, 0.176

28
C=CC(=C)CO/C=C\c1ccc(Cl)cc1
C -1.2451 3.3870 -3.4850
C -0.1273 3.0273 -2.8429
C -0.0221 1.9522 -1.8585
C 1.1528 1.6566 -1.2884
C -1.2768 1.1901 -1.5283
O -1.0777 0.2006 -0.5334
C -1.1115 0.6669 0.7406
C -0.6389 -0.0088 1.7962
C 0.0542 -1.2938 1.8349
C 0.3182 -2.0785 0.7031
C 1.0022 -3.2820 0.8144
C 1.4279 -3.7185 2.0612
Cl 2.2788 -5.2210 2.1973
C 1.1770 -2.9675 3.2012
C 0.4953 -1.7661 3.0780
H -2.1928 2.8943 -3.3191
H -1.2330 4.1926 -4.2035
H 0.7949 3.5558 -3.0543
H 2.0399 2.2166 -1.5496
H 1.2497 0.8615 -0.5646
H -1.6389 0.6630 -2.4105
H -2.0630 1.8817 -1.2083
H -1.5791 1.6371 0.8673
H -0.7842 0.4819 2.7495
H -0.0156 -1.7474 -0.2669
H 1.2036 -3.8824 -0.0604
H 1.5116 -3.3211 4.1650
H 0.2997 -1.1782 3.9651